Bonds broken and formed (calculated, gas phase, 298.15 K, bond dissociation enthalpies in kJ/mol, ±2 kJ/mol)

COC(=O)C(CCC=O)C[N+](=O)[O-] + OO (hydrogen peroxide) → COC(=O)C(CCC(=O)O)C[N+](=O)[O-] + O (water)
Broken: C-H in COC(=O)C(CCC=O)C[N+](=O)[O-] 377, O-O in OO (hydrogen peroxide) 210
Formed: C-O in COC(=O)C(CCC(=O)O)C[N+](=O)[O-] 461, H-O in O (water) 496
ΔH = 587 - 957 = -370 kJ/mol

CCCCCC (hexane) + C (methane) → CCCC (butane) + CCC (propane)
Broken: C-C in CCCCCC (hexane) 371, C-H in C (methane) 438
Formed: C-C in CCCC (butane) 374, C-H in CCC (propane) 424
ΔH = 809 - 798 = 11 kJ/mol

C[Si](C)(C)CCC#N + ClCl (chlorine) → Cl (hydrogen chloride) + C[Si](C)(C)C(Cl)CC#N
Broken: H-C in C[Si](C)(C)CCC#N 410, Cl-Cl in ClCl (chlorine) 242
Formed: H-Cl in Cl (hydrogen chloride) 431, C-Cl in C[Si](C)(C)C(Cl)CC#N 338
ΔH = 652 - 769 = -117 kJ/mol

C[N+]([O-])=CO + O (water) → OO (hydrogen peroxide) + C=[N+](C)[O-]
Broken: O-C in C[N+]([O-])=CO 510, O-H in O (water) 496
Formed: O-O in OO (hydrogen peroxide) 210, C-H in C=[N+](C)[O-] 479
ΔH = 1006 - 689 = 317 kJ/mol